# Calculated enthalpies of isomers (gas phase, 298.15 K)

## C11H11N3 (±0.6 kcal/mol)

{"isomer": "Cc1ccc(-c2ccnc(N)n2)cc1", "enthalpy_above_the_lowest_of_these_kcal_per_mol": 0.0}
{"isomer": "Cc1ccc(-c2nccc(N)n2)cc1", "enthalpy_above_the_lowest_of_these_kcal_per_mol": 0.6}
{"isomer": "Nc1ccc(-c2cccnc2N)cc1", "enthalpy_above_the_lowest_of_these_kcal_per_mol": 4.1}
{"isomer": "NCc1ccnc(-c2ccccc2)n1", "enthalpy_above_the_lowest_of_these_kcal_per_mol": 14.7}
{"isomer": "N#CC[C@@H](C#N)Cc1ccc(N)cc1", "enthalpy_above_the_lowest_of_these_kcal_per_mol": 21.8}
{"isomer": "CN(C)c1cc2cccc(C#N)c2[nH]1", "enthalpy_above_the_lowest_of_these_kcal_per_mol": 22.9}
{"isomer": "N#Cc1ccc(C[C@@H](C#N)CN)cc1", "enthalpy_above_the_lowest_of_these_kcal_per_mol": 25.3}
{"isomer": "CN(C)c1cccc2cc(C#N)[nH]c12", "enthalpy_above_the_lowest_of_these_kcal_per_mol": 27.6}
{"isomer": "C=C(C)c1cc(-c2ccncc2)[nH]n1", "enthalpy_above_the_lowest_of_these_kcal_per_mol": 36.3}
{"isomer": "C=CCc1cc(-c2ccncc2)n[nH]1", "enthalpy_above_the_lowest_of_these_kcal_per_mol": 40.2}
{"isomer": "C=CCc1cc(-c2ccncc2)[nH]n1", "enthalpy_above_the_lowest_of_these_kcal_per_mol": 41.8}
{"isomer": "C=C[C@@H](C#N)N/C=C/c1ccncc1", "enthalpy_above_the_lowest_of_these_kcal_per_mol": 56.0}

## C8H13O3P (±0.2 kcal/mol)

{"isomer": "COC(=O)CC(=O)/C=C/P(C)C", "enthalpy_above_the_lowest_of_these_kcal_per_mol": 0.0}
{"isomer": "COC(=O)CC(=O)/C=C\\P(C)C", "enthalpy_above_the_lowest_of_these_kcal_per_mol": 2.3}

## C11H11F3O2 (±0.7 kcal/mol)

{"isomer": "CC(=O)O[C@@H](C)c1ccc(C(F)(F)F)cc1", "enthalpy_above_the_lowest_of_these_kcal_per_mol": 0.0}
{"isomer": "CC(=O)O[C@@H](Cc1ccccc1)C(F)(F)F", "enthalpy_above_the_lowest_of_these_kcal_per_mol": 1.4}

## C5H6ClNO2 (±0.19 kcal/mol)

{"isomer": "C=C/C=N/OC(=O)CCl", "enthalpy_above_the_lowest_of_these_kcal_per_mol": 0.0}
{"isomer": "C=C/C=N\\OC(=O)CCl", "enthalpy_above_the_lowest_of_these_kcal_per_mol": 0.6}

## C17H25N3OS3 (±0.3 kcal/mol)

{"isomer": "C#C[C@@H]1CC[C@@H](C[C@@H]2CC[C@@H](Cc3nnns3)SCOC2)CCS1", "enthalpy_above_the_lowest_of_these_kcal_per_mol": 0.0}
{"isomer": "C#C[C@@H]1CC[C@@H](C[C@@H]2CC[C@H](Cc3nnns3)SCOC2)CCS1", "enthalpy_above_the_lowest_of_these_kcal_per_mol": 0.2}
{"isomer": "C#C[C@@H]1CC[C@@H](C[C@H]2CC[C@H](Cc3nnns3)SCOC2)CCS1", "enthalpy_above_the_lowest_of_these_kcal_per_mol": 0.7}
{"isomer": "C#C[C@@H]1CC[C@@H](C[C@H]2CC[C@@H](Cc3nnns3)SCOC2)CCS1", "enthalpy_above_the_lowest_of_these_kcal_per_mol": 1.4}

## C5H6F3NO2 (±0.2 kcal/mol)

{"isomer": "NC(=O)C/C(O)=C\\C(F)(F)F", "enthalpy_above_the_lowest_of_these_kcal_per_mol": 0.0}
{"isomer": "NC(=O)C/C(O)=C/C(F)(F)F", "enthalpy_above_the_lowest_of_these_kcal_per_mol": 1.4}

## C7H15N (±0.18 kcal/mol)

{"isomer": "CC/C=C/N(C)CC", "enthalpy_above_the_lowest_of_these_kcal_per_mol": 0.0}
{"isomer": "CC/C=C\\N(C)CC", "enthalpy_above_the_lowest_of_these_kcal_per_mol": 4.6}

## C14H26N2S (±0.7 kcal/mol)

{"isomer": "CC(C)(C)N1CN[C@@H]2[C@@H](C[C@H]3CCCS[C@@H]32)C1", "enthalpy_above_the_lowest_of_these_kcal_per_mol": 0.0}
{"isomer": "C=C[C@@]12CNCC[C@H]1SCCN[C@@H]2CC(C)C", "enthalpy_above_the_lowest_of_these_kcal_per_mol": 17.9}